Distorted molecules: computed forces (eV/Å, ±0.009) and positions (Å); atoms in the order of the SMILES, hydrogens last

**N[C@H]1NC(=O)[C@H]1c1cccs1**

Energy above the relaxed shape: 2.288 eV

atom Fx Fy Fz x y z
N1 -5.811 1.776 1.939 -0.417 1.365 1.693
C2 -0.048 1.128 -1.942 -0.110 1.859 0.442
N3 5.864 1.327 1.709 1.273 2.091 0.245
C4 -6.357 3.160 2.322 1.590 1.142 -0.773
O5 3.339 -1.027 -1.598 2.442 0.943 -1.522
C6 0.905 2.518 -2.091 -0.035 0.889 -0.781
C7 -1.013 -3.306 1.644 -0.338 -0.465 -0.636
C8 1.367 -2.430 -0.390 0.471 -1.484 -0.211
C9 -2.866 2.915 -0.574 -0.138 -2.807 -0.015
C10 2.670 -2.703 0.984 -1.570 -2.641 -0.229
S11 -1.685 0.606 -0.971 -1.937 -1.041 -0.528
H12 0.336 -0.775 -0.478 -0.081 0.495 2.037
H13 4.090 -0.602 0.155 -1.571 1.424 1.772
H14 0.721 -2.054 0.952 -0.703 2.840 0.158
H15 -2.732 -1.814 -2.239 2.020 2.654 0.921
H16 0.838 -0.680 0.603 -0.563 1.391 -1.648
H17 -0.324 0.388 0.214 1.563 -1.445 -0.250
H18 -0.061 0.016 -0.318 0.366 -3.692 0.344
H19 0.765 1.556 0.078 -2.303 -3.502 -0.218

**C/C(=N\O)c1ccc(N)cc1**

Energy above the relaxed shape: 0.492 eV

atom Fx Fy Fz x y z
C1 -0.972 -0.037 -2.442 -2.250 1.212 -1.187
C2 0.188 0.677 0.486 -1.401 1.178 -0.002
N3 -0.742 0.950 0.344 -1.537 1.959 0.993
O4 0.157 0.272 0.887 -2.603 2.860 0.778
C5 1.943 -3.957 -2.934 -0.282 0.307 0.129
C6 -1.613 2.171 1.411 0.534 0.155 1.233
C7 0.290 -0.731 -1.169 1.557 -0.735 1.347
C8 -0.530 0.366 -0.717 1.870 -1.582 0.286
N9 1.074 -0.351 0.354 2.891 -2.502 0.370
C10 1.145 -1.084 -0.045 1.087 -1.500 -0.893
C11 -2.005 2.504 0.858 0.055 -0.628 -0.982
H12 -0.274 -0.082 1.098 -1.697 1.497 -2.130
H13 0.686 -0.482 0.142 -3.113 1.899 -1.104
H14 0.068 0.289 0.331 -2.634 0.208 -1.437
H15 -0.225 0.015 -0.340 -2.570 3.337 1.617
H16 0.493 -0.669 -0.463 0.277 0.837 2.071
H17 0.651 -0.117 1.008 2.132 -0.751 2.226
H18 -0.319 -0.149 -0.140 3.619 -2.249 1.030
H19 -0.364 0.169 0.093 3.314 -2.813 -0.496
H20 -0.195 0.414 0.590 1.338 -2.157 -1.746
H21 0.543 -0.170 0.647 -0.551 -0.565 -1.905